## Bonds broken and formed, computed (isolated molecules, 298.15 K, bond dissociation enthalpies in kcal/mol, ±0.5 kcal/mol)

C=CCC(Br)=NO + F → C=CCF + ON=CBr
Broken: C-C in C=CCC(Br)=NO 85.1, F-H in F 136.3
Formed: C-F in C=CCF 97.3, C-H in ON=CBr 106.9
ΔH = 221.4 - 204.2 = 17.2 kcal/mol

C=CCC(CC)=NO + N → CCC(CN)=NO + C=C
Broken: C-C in C=CCC(CC)=NO 87.6, N-H in N 107.2
Formed: C-N in CCC(CN)=NO 72.7, C-H in C=C 110.5
ΔH = 194.8 - 183.2 = 11.6 kcal/mol

C=CCC([SiH3])=NO + CCl → CC([SiH3])=NO + C=CCCl
Broken: C-C in C=CCC([SiH3])=NO 74.4, C-Cl in CCl 83.6
Formed: C-C in CC([SiH3])=NO 89.6, C-Cl in C=CCCl 69.4
ΔH = 158.0 - 159.0 = -1.0 kcal/mol

C=CCCC(Br)C=C + BrBr → C=CC(Br)Br + C=CCCBr
Broken: C-C in C=CCCC(Br)C=C 76.8, Br-Br in BrBr 46.0
Formed: C-Br in C=CC(Br)Br 52.0, C-Br in C=CCCBr 71.2
ΔH = 122.8 - 123.2 = -0.4 kcal/mol

C=CCCC(C#N)C=C + BrBr → C=CBr + C=CCCC(Br)C#N
Broken: C-C in C=CCCC(C#N)C=C 92.1, Br-Br in BrBr 46.0
Formed: C-Br in C=CBr 79.8, C-Br in C=CCCC(Br)C#N 59.2
ΔH = 138.1 - 139.0 = -0.9 kcal/mol

C=CCCC(C=C)OC + S → C=CCS + C=CC(C)OC
Broken: C-C in C=CCCC(C=C)OC 76.5, S-H in S 90.9
Formed: C-S in C=CCS 60.4, C-H in C=CC(C)OC 102.9
ΔH = 167.4 - 163.3 = 4.1 kcal/mol